**Isomers, calculated (gas phase, 298.15 K, machine-learned potential, ±1 kJ/mol)**

C11H16O2

isomer	relative enthalpy (kJ/mol)
C=C[C@H](O/C=C/C(C)=O)C1CCC1	0.0
C=C[C@H](O/C=C\C(C)=O)C1CCC1	3.0

C11H10N2O3

isomer	relative enthalpy (kJ/mol)
COC(=O)C/C(=N\O)c1ccc(C#N)cc1	0.0
COC(=O)C/C(=N/O)c1ccc(C#N)cc1	8.6

C8H11BrO3

isomer	relative enthalpy (kJ/mol)
C=C[C@H](Br)OC/C=C/C(=O)OC	0.0
C=C[C@H](Br)OC/C=C\C(=O)OC	3.4